Geometry (computed, gas phase, Å, at the energy minimum)

CC(=O)N1CCCN[C@]1(CO)C(F)F, C8H14F2N2O2

Rotational constants (GHz): 0.820, 0.763, 0.544

28
CC(=O)N1CCCN[C@]1(CO)C(F)F
C -1.622 -1.940 1.711
H 1.009 1.555 -1.918
H 2.164 -2.259 -1.037
H 2.084 -1.357 0.473
H -0.049 -2.490 0.056
C 2.033 -0.106 -1.297
F 1.266 2.759 0.187
C 0.652 1.698 0.773
H -2.337 -1.815 2.516
C -0.046 0.892 -0.341
H -0.731 -2.436 2.094
H 2.803 0.455 -0.764
H -0.893 2.345 -1.671
H -0.206 -1.689 -1.504
O -1.885 2.542 0.053
O -1.836 0.422 1.700
H -0.014 2.063 1.545
C -1.258 1.699 -0.874
C 0.200 -1.592 -0.497
C 1.705 -1.402 -0.546
H 2.412 -0.330 -2.293
N -0.420 -0.446 0.168
H -1.950 0.976 -1.317
N 0.801 0.664 -1.493
H -2.152 1.972 0.788
C -1.300 -0.561 1.188
H -2.057 -2.570 0.937
F 1.627 0.951 1.363

CC(=O)N1CCCO[C@H]1Br, C6H10BrNO2

Rotational constants (GHz): 1.111, 0.887, 0.604

20
CC(=O)N1CCCO[C@H]1Br
C -1.860 0.683 -1.217
O -0.921 1.565 -0.590
H -1.135 -1.615 0.190
O 1.924 -1.801 0.673
H 0.501 1.748 0.785
C -0.426 -1.216 -0.542
H 2.598 1.223 1.001
C -0.199 1.013 0.420
H 1.689 0.713 2.430
C 1.552 -0.652 0.777
H -0.450 -0.305 -2.486
H 3.188 -0.126 1.988
Br -1.422 0.770 2.062
N 0.415 -0.216 0.109
H -2.288 1.262 -2.029
C 2.302 0.363 1.600
H -1.888 -1.262 -2.116
H 0.223 -2.023 -0.862
H -2.642 0.444 -0.492
C -1.159 -0.566 -1.701